## Electron affinities of radicals, computed (isolated molecules, 298.15 K, ±0.5 kcal/mol)

radical	anion	electron affinity (kcal/mol)
CSCC[CH]C=O	CSCC[CH-]C=O	46.3
CSCCC[CH]C(=O)O	CSCCC[CH-]C(=O)O	42.6
CSCCCCC([O])=O	CSCCCCC(=O)[O-]	82.6
CSCCCCC[O]	CSCCCCC[O-]	48.7